Distorted molecules, computed positions (Å) and forces (eV/Å, ±0.009). Atoms in the order of the SMILES, hydrogens last

O=C(c1ccccc1)[C@@H]1CO1:

Energy above the relaxed shape: 0.492 eV

atom x y z Fx Fy Fz
O1 0.637 2.409 0.113 -1.873 -3.651 -1.713
C2 0.074 1.349 -0.363 2.054 3.145 3.360
C3 0.009 0.096 0.485 0.253 1.164 0.330
C4 0.243 0.218 1.889 -0.229 0.013 -0.852
C5 0.195 -0.916 2.667 -0.203 -0.168 -1.469
C6 -0.070 -2.153 2.048 0.298 -1.204 2.363
C7 -0.254 -2.315 0.722 -0.224 1.964 -1.469
C8 -0.238 -1.136 -0.075 0.001 -1.102 -0.838
C9 -0.525 1.362 -1.691 1.415 0.139 -1.161
C10 0.392 1.740 -2.832 -2.305 -0.623 0.468
O11 -0.625 2.589 -2.349 -0.280 0.578 -0.036
H12 0.428 1.200 2.305 0.050 -0.084 -0.088
H13 0.372 -0.860 3.702 0.095 -0.012 1.077
H14 -0.111 -3.063 2.676 0.065 0.690 -0.267
H15 -0.453 -3.260 0.282 -0.056 -0.585 -0.234
H16 -0.364 -1.219 -1.169 0.007 0.011 0.746
H17 -1.275 0.646 -1.887 -0.876 -0.542 -0.248
H18 1.355 2.036 -2.624 1.956 0.616 0.607
H19 0.204 1.323 -3.792 -0.148 -0.351 -0.575

Bond to hydrogen, length, relaxed length, force on H away from its neighbour:
C4–H12 1.082 1.080 -0.101
C5–H13 1.052 1.081 1.075
C6–H14 1.106 1.081 -0.721
C7–H15 1.061 1.080 0.628
C8–H16 1.104 1.081 -0.741
C9–H17 1.055 1.082 1.036
C10–H18 1.029 1.082 2.131
C10–H19 1.063 1.082 0.683

CS(=O)(=O)[C@@H](O)/C=C/C(=O)C1CCC1:

Energy above the relaxed shape: 1.777 eV

atom x y z Fx Fy Fz
C1 -2.184 2.263 1.455 -1.599 -0.176 0.800
S2 -3.117 0.951 0.666 -4.419 2.789 1.595
O3 -4.429 1.618 0.216 3.723 -2.074 0.883
O4 -3.173 -0.176 1.571 0.242 0.333 -0.985
C5 -2.232 0.614 -0.818 0.143 1.220 -0.468
O6 -2.278 1.723 -1.626 1.217 0.558 -0.557
C7 -0.853 0.290 -0.475 0.852 -3.563 1.205
C8 0.287 0.841 -0.867 -2.570 4.283 -2.934
C9 1.626 0.479 -0.631 2.661 0.589 -0.864
O10 2.557 1.100 -1.182 -1.360 -0.790 0.840
C11 1.829 -0.700 0.182 1.767 -2.568 -0.831
C12 3.284 -1.199 0.413 -1.300 -0.720 0.112
C13 2.810 -2.676 0.139 0.910 0.625 3.604
C14 1.574 -2.107 -0.551 -2.305 -1.155 6.984
H15 -1.270 1.869 1.860 0.375 -0.021 0.049
H16 -2.073 3.055 0.743 0.356 0.342 -0.373
H17 -2.869 2.627 2.272 0.711 -0.529 -0.800
H18 -2.812 -0.179 -1.219 -0.205 -1.287 -0.467
H19 -3.151 2.074 -1.690 -1.181 0.145 0.090
H20 -0.806 -0.683 0.099 0.018 1.184 -0.377
H21 0.187 1.770 -1.568 0.200 -1.662 1.345
H22 1.256 -0.689 1.067 -0.632 0.075 1.082
H23 3.739 -0.936 1.341 0.186 -0.104 0.772
H24 3.920 -0.865 -0.345 0.797 0.672 -1.325
H25 2.677 -3.108 1.204 -0.559 0.408 -1.761
H26 3.544 -3.332 -0.297 -0.128 -0.126 -0.825
H27 1.709 -2.139 -1.496 0.829 0.502 -6.589
H28 0.596 -2.672 -0.330 1.272 1.053 -0.206

Bond to hydrogen, length, relaxed length, force on H away from its neighbour:
C1–H15 1.075 1.085 0.345
C1–H16 1.071 1.086 0.538
C1–H17 1.127 1.087 -1.183
C5–H18 1.061 1.099 1.250
O6–H19 0.943 0.964 1.141
C7–H20 1.131 1.082 -1.210
C8–H21 1.168 1.081 -2.146
C11–H22 1.054 1.091 1.252
C12–H23 1.066 1.087 0.725
C12–H24 1.044 1.088 1.662
C13–H25 1.157 1.089 -1.709
C13–H26 1.077 1.086 0.324
C14–H27 0.955 1.091 6.619
C14–H28 1.151 1.088 -1.637

CO[C@@H](CN(C)C)C(=O)O:

Energy above the relaxed shape: 5.433 eV

atom x y z Fx Fy Fz
C1 2.077 -2.405 -0.070 3.674 -4.684 -5.047
O2 1.362 -1.498 -0.832 -2.747 0.023 4.306
C3 0.349 -0.889 0.225 5.048 0.462 -5.320
C4 -0.069 0.197 -0.693 -1.677 1.459 -1.560
N5 -0.826 1.069 0.225 -1.306 5.273 -4.141
C6 -1.751 1.923 -0.752 1.777 -3.321 0.169
C7 0.091 2.130 0.865 -1.125 -5.651 -0.452
C8 -0.650 -1.769 0.676 -4.234 -3.517 1.384
O9 -0.713 -2.973 0.609 0.476 0.942 0.059
O10 -1.673 -1.008 1.221 -0.968 -8.412 2.459
H11 2.827 -2.863 -1.055 -1.839 0.553 2.711
H12 2.877 -1.997 0.444 1.030 1.330 1.778
H13 1.708 -3.374 0.411 -0.500 1.899 -0.740
H14 0.851 -0.454 1.077 0.684 -0.097 0.130
H15 -0.739 -0.086 -1.661 1.308 0.033 2.706
H16 0.786 0.716 -1.179 -0.214 -0.433 0.683
H17 -2.656 1.474 -1.102 0.122 -1.331 -0.710
H18 -2.150 2.586 -0.183 -2.590 4.172 4.487
H19 -1.344 2.626 -1.439 1.468 -0.501 -1.329
H20 -0.369 2.762 1.485 -2.638 1.567 2.958
H21 0.492 2.808 0.245 2.277 1.542 -3.134
H22 0.717 1.456 1.401 1.347 0.534 0.530
H23 -1.384 -0.286 0.852 0.624 8.161 -1.928

Bond to hydrogen, length, relaxed length, force on H away from its neighbour:
C1–H11 1.320 1.085 -3.260
C1–H12 1.035 1.095 2.204
C1–H13 1.143 1.088 -1.760
C3–H14 1.080 1.100 0.381
C4–H15 1.211 1.089 -2.895
C4–H16 1.112 1.095 -0.665
C6–H17 1.069 1.087 0.688
C6–H18 0.960 1.089 6.614
C6–H19 1.064 1.097 1.089
C7–H20 0.998 1.088 4.047
C7–H21 1.002 1.097 3.892
C7–H22 1.065 1.088 0.721
O10–H23 0.861 0.992 7.881

C#CC[C@@H]1C[C@H]1CO:

Energy above the relaxed shape: 4.660 eV

atom x y z Fx Fy Fz
C1 -1.309 -1.163 -2.633 -7.169 -2.558 -3.353
C2 -0.317 -1.152 -1.990 -0.404 0.971 -0.697
C3 0.797 -0.670 -1.373 5.905 0.505 0.091
C4 0.620 0.391 -0.254 -1.235 -4.403 -4.204
C5 1.488 0.467 0.776 5.405 -2.684 7.894
C6 -0.066 -0.004 0.988 2.663 -2.973 1.589
C7 -0.871 0.934 1.753 -4.540 -3.068 -0.592
O8 -2.300 0.783 1.048 2.259 0.530 0.107
H9 -2.390 -1.588 -3.113 3.880 1.684 1.597
H10 1.884 -0.542 -2.277 -3.358 0.392 2.530
H11 1.215 -1.555 -0.942 0.731 -0.440 1.100
H12 0.444 1.300 -0.563 -1.677 4.541 -2.216
H13 2.298 -0.451 1.189 -2.480 2.610 -1.862
H14 1.810 1.406 1.327 -0.719 -1.058 -1.221
H15 -0.123 -1.150 1.198 -0.035 2.358 -0.499
H16 -0.474 1.842 1.513 0.450 2.997 0.107
H17 -1.137 0.727 2.845 0.857 0.340 -1.690
H18 -2.030 0.599 0.110 -0.531 0.257 1.318

Bond to hydrogen, length, relaxed length, force on H away from its neighbour:
C1–H9 1.257 1.061 -4.517
C3–H10 1.420 1.091 -4.147
C3–H11 1.069 1.092 1.093
C4–H12 0.976 1.082 5.233
C5–H13 1.292 1.081 -4.004
C5–H14 1.135 1.080 -1.672
C6–H15 1.166 1.084 -2.405
C7–H16 1.020 1.097 2.819
C7–H17 1.143 1.089 -1.876
O8–H18 0.993 0.960 -1.437

COc1ccc(CCOO)cc1:

Energy above the relaxed shape: 5.698 eV

atom x y z Fx Fy Fz
C1 -1.243 -3.659 -1.270 -1.882 -4.951 -10.893
O2 -0.855 -3.366 -0.154 3.013 3.658 9.238
C3 -0.722 -2.029 0.122 1.469 1.696 3.958
C4 -0.835 -0.994 -0.848 -0.509 -0.261 -1.391
C5 -0.531 0.354 -0.609 0.302 -3.255 4.779
C6 -0.119 0.586 0.848 0.091 9.334 -11.020
C7 0.375 2.128 0.965 -4.405 -0.225 3.892
C8 1.712 2.619 0.520 -4.246 0.928 -2.716
O9 1.864 2.397 -0.861 0.375 0.225 -0.266
O10 0.921 3.335 -1.380 -3.047 -2.465 0.748
C11 0.005 -0.315 1.689 2.406 -6.187 8.991
C12 -0.291 -1.685 1.562 -4.289 11.295 -14.651
H13 -0.556 -3.512 -2.162 -0.023 0.464 0.892
H14 -1.406 -4.745 -1.382 0.103 0.033 0.516
H15 -2.163 -3.291 -1.622 -1.602 1.167 -0.119
H16 -1.169 -1.257 -1.883 0.443 0.068 1.039
H17 -0.543 1.062 -1.389 -0.013 0.909 -0.353
H18 0.224 2.276 2.146 0.841 0.163 -2.232
H19 -0.475 2.773 0.568 1.126 -0.893 0.220
H20 2.275 1.982 0.951 5.152 -3.861 2.910
H21 1.882 3.633 0.714 0.280 1.302 0.702
H22 1.452 3.951 -1.760 2.624 2.768 -1.831
H23 0.544 -0.045 2.693 -1.223 -0.314 -1.655
H24 -0.121 -2.378 2.044 3.010 -11.596 9.243

Bond to hydrogen, length, relaxed length, force on H away from its neighbour:
C1–H13 1.135 1.092 -0.655
C1–H14 1.104 1.084 -0.100
C1–H15 1.052 1.092 1.850
C4–H16 1.119 1.079 -1.109
C5–H17 1.053 1.081 0.872
C7–H18 1.200 1.092 -2.283
C7–H19 1.138 1.090 -1.423
C8–H20 0.953 1.090 6.939
C8–H21 1.046 1.093 1.437
O10–H22 0.898 0.964 4.227
C11–H23 1.171 1.083 -2.054
C12–H24 0.861 1.081 15.100

C=C(C)[C@@H](CCCO)OC(C)=O:

Energy above the relaxed shape: 0.809 eV

atom x y z Fx Fy Fz
C1 1.852 0.546 -1.547 -0.006 0.007 -0.020
C2 0.566 0.892 -1.496 0.464 -0.236 0.508
C3 -0.202 1.299 -2.720 -0.102 0.007 0.056
C4 -0.233 0.922 -0.222 -0.276 0.471 1.050
C5 -1.483 0.044 -0.258 0.141 -0.097 0.240
C6 -1.295 -1.428 -0.629 -0.005 -0.035 -0.043
C7 -0.694 -2.321 0.451 -0.054 -0.005 0.016
O8 0.719 -2.270 0.537 -0.005 0.119 -0.031
O9 0.582 0.586 1.019 2.300 -4.164 -10.503
C10 0.313 1.033 2.092 -1.482 2.728 6.920
C11 1.238 0.483 3.133 0.048 0.111 0.679
O12 -0.583 1.810 2.281 -1.189 1.141 0.946
H13 2.401 0.245 -0.669 0.000 0.000 0.041
H14 2.381 0.559 -2.490 0.011 -0.006 0.019
H15 0.468 1.414 -3.569 0.019 -0.009 0.049
H16 -0.954 0.552 -2.980 -0.002 0.003 0.002
H17 -0.726 2.242 -2.560 -0.002 0.010 -0.001
H18 -0.552 1.947 -0.028 -0.042 -0.042 -0.054
H19 -1.969 0.124 0.716 -0.009 0.026 -0.009
H20 -2.168 0.504 -0.973 0.069 0.032 -0.008
H21 -0.693 -1.527 -1.535 -0.004 -0.006 0.005
H22 -2.286 -1.828 -0.861 0.009 0.009 0.007
H23 -0.931 -3.360 0.228 0.012 0.008 -0.001
H24 -1.153 -2.082 1.419 0.015 -0.002 -0.007
H25 0.964 -1.351 0.671 0.047 -0.036 0.056
H26 2.268 0.721 2.874 -0.010 0.011 0.009
H27 1.147 -0.602 3.163 -0.006 0.000 0.018
H28 0.987 0.907 4.098 0.063 -0.044 0.055

Bond to hydrogen, length, relaxed length, force on H away from its neighbour:
C1–H13 1.078 1.078 0.033
C1–H14 1.081 1.081 -0.011
C3–H15 1.088 1.088 -0.027
C3–H16 1.091 1.091 -0.001
C3–H17 1.091 1.091 0.009
C4–H18 1.091 1.091 -0.037
C5–H19 1.091 1.091 -0.002
C5–H20 1.092 1.092 -0.025
C6–H21 1.092 1.092 -0.006
C6–H22 1.094 1.094 -0.013
C7–H23 1.089 1.089 -0.010
C7–H24 1.098 1.098 -0.013
O8–H25 0.960 0.960 -0.015
C11–H26 1.088 1.088 -0.009
C11–H27 1.089 1.089 0.001
C11–H28 1.084 1.084 0.017